## Proton affinities, calculated (isolated molecules, 298.15 K, from a machine-learned potential, ±2 kJ/mol)

### NCCC=C[N+](=O)[O-]

ion formed: atom | proton affinity (kJ/mol)
- [NH3+]CCC=C[N+](=O)[O-]: N | 917

### NC(=O)N1CCC2CCCC21C(=O)O

- NC(=[OH+])N1CCC2CCCC21C(=O)O: O | 937

### CSCc1ncsn1

- CSCc1nsc[nH+]1: N | 889
- CSCc1ncs[nH+]1: N | 872
- C[SH+]Cc1ncsn1: S | 847

### NC(=O)Nc1ccc(N)cc1

- NC(=[OH+])Nc1ccc(N)cc1: O | 925
- NC(=O)Nc1ccc([NH3+])cc1: N | 896